Reaction enthalpies from bond strengths (computed, isolated molecules, 298.15 K, bond dissociation enthalpies in kcal/mol, ±0.5 kcal/mol):

CC(C)(C=O)CCl + Cl (hydrogen chloride) -> CC(Cl)(C=O)CCl + C (methane): ΔH 4.5 kcal/mol
  broken: C-C in CC(C)(C=O)CCl 78.2, Cl-H in Cl (hydrogen chloride) 103.0
  formed: C-Cl in CC(Cl)(C=O)CCl 72.0, C-H in C (methane) 104.7

CC(C)(C=O)CF + CCl (chloromethane) -> CCF + CC(C)(Cl)C=O: ΔH -3.5 kcal/mol
  broken: C-C in CC(C)(C=O)CF 77.6, C-Cl in CCl (chloromethane) 83.6
  formed: C-C in CCF 92.8, C-Cl in CC(C)(Cl)C=O 71.9